Conformers of CCCCCBr (computed, gas phase, atoms numbered as in the SMILES, hydrogens last, ±0.1 kcal/mol)

conformer	shape	relative energy (kcal/mol)
1	C1-C2-C3-C4 178°; C2-C3-C4-C5 -179°; C3-C4-C5-Br6 -67°	0.00
2	C1-C2-C3-C4 -180°; C2-C3-C4-C5 180°; C3-C4-C5-Br6 180°	0.05
3	C1-C2-C3-C4 -176°; C2-C3-C4-C5 -58°; C3-C4-C5-Br6 -61°	0.14
4	C1-C2-C3-C4 64°; C2-C3-C4-C5 176°; C3-C4-C5-Br6 -180°	0.60
5	C1-C2-C3-C4 -175°; C2-C3-C4-C5 -66°; C3-C4-C5-Br6 -177°	0.67